# Calculated isomers (isolated molecules, 298.15 K, from a machine-learned potential, ±0.3 kcal/mol)

## C11H16N2O2

isomer	ΔH relative to the lowest isomer listed (kcal/mol)
c1ncc(OC[C@@H]2CCC[C@@H]3CN[C@H]32)o1	7.1
c1ncc(OC[C@@H]2CCC[C@H]3CN[C@H]32)o1	1.3
c1ncc(OC[C@@H]2CCC[C@H]3CN[C@@H]32)o1	8.3
c1ncc(OC[C@@H]2CCC[C@@H]3CN[C@@H]32)o1	0.0

## C18H23NO3

isomer	ΔH relative to the lowest isomer listed (kcal/mol)
O=C(O[C@@H]1CCC[C@@H]2CCCN[C@@H]21)[C@H]1Cc2ccccc2O1	4.0
O=C(O[C@@H]1CCC[C@H]2CCCN[C@@H]21)[C@@H]1Cc2ccccc2O1	4.9
O=C(O[C@@H]1CCC[C@H]2CCCN[C@@H]21)[C@H]1Cc2ccccc2O1	0.0
O=C(O[C@@H]1CCC[C@@H]2CCCN[C@@H]21)[C@@H]1Cc2ccccc2O1	9.5

## C6H7NO2

isomer	ΔH relative to the lowest isomer listed (kcal/mol)
C#CC/C=N/C(=O)CO	53.1
CC#C/C=N\OC(C)=O	67.8
C#CC[C@@H]1N[C@H]1C(=O)O	48.5
CC#C/C=N\CC(=O)O	36.3
CC(=O)Oc1ccc[nH]1	0.0
NC(=O)[C@@H]1C=C1[C@@H]1CO1	69.2
C=CC(=O)OCCC#N	12.8
CC(=O)O/C=C\CC#N	11.3